Calculated bond dissociation enthalpy by substituent (isolated molecules, 298.15 K, ±2 kJ/mol):

substituent: molecule | product | bond dissociation enthalpy (kJ/mol)
mercapto: O=C1CC(S)CN1Cl | O=C1CC(S)[CH]N1Cl + [H] | 390.7
tert-butyl: CC(C)(C)C1CC(=O)N(Cl)C1 | CC(C)(C)C1[CH]N(Cl)C(=O)C1 + [H] | 392.5
acetoxy: CC(=O)OC1CC(=O)N(Cl)C1 | CC(=O)OC1[CH]N(Cl)C(=O)C1 + [H] | 392.9
H: O=C1CCCN1Cl | O=C1CC[CH]N1Cl + [H] | 396.2
cyano: N#CC1CC(=O)N(Cl)C1 | N#CC1[CH]N(Cl)C(=O)C1 + [H] | 400.0